**Enthalpies of isomers, calculated (isolated molecules, 298.15 K)**

C2H5NOS (±0.15 kcal/mol):

isomer,relative enthalpy (kcal/mol)
C/C(S)=N\O,3.2
C/C(S)=N/O,0.0

C7H6N6O3 (±0.7 kcal/mol):

isomer,relative enthalpy (kcal/mol)
O=[N+]([O-])c1cc(COc2nc[nH]n2)cnn1,75.8
NC(=O)[C@H](Oc1conn1)c1cncnn1,42.5
COC(=O)/C(=N\c1nn[nH]n1)c1cnco1,21.1
O=C(Nc1ncnnc1CO)c1nnco1,12.6
CC(=O)c1nc(C(=O)Oc2cnn[nH]2)n[nH]1,0.0

C7H9FOS (±0.5 kcal/mol):

isomer,relative enthalpy (kcal/mol)
C#CCCOC(=S)CCF,44.3
C#C[C@H]1C[C@@](F)(OC)CS1,36.6
C#CCCSC(=O)CCF,30.8
C=C[C@H](F)S/C=C/C(C)=O,22.1
COCc1ccc(CF)s1,13.1
COC[C@H](F)c1cccs1,11.7
FCCOCc1cccs1,11.7
OCC[C@H](F)c1cccs1,0.0

C12H21NO2S (±0.3 kcal/mol):

isomer,relative enthalpy (kcal/mol)
COC(=O)[C@H]1CCCCS[C@H]1CN1CCC1,2.5
COC(=O)[C@H]1CCCCS[C@@H]1CN1CCC1,0.0

C6H10N2O2 (±0.5 kcal/mol):

isomer,relative enthalpy (kcal/mol)
CN(C)[C@H]1[C@@H]2[C@H]1[C@@H]2[N+](=O)[O-],123.6
N#CCC[C@H](CCO)N=O,62.1
CC(=O)O/N=C/C=C/CN,46.2
C#CCOC(=O)[C@H](N)CN,43.6
C=CCN(C=O)CC(N)=O,0.0

C8H15N5O3S (±0.3 kcal/mol):

isomer,relative enthalpy (kcal/mol)
CO/N=C(/C(=O)O)[C@H]1S[C@@H](NN)N[C@H]2C[C@@]21N,24.6
CO/N=C(/C(=O)O)[C@H]1S[C@H](NN)N[C@H]2C[C@@]21N,22.3
CO/N=C(/C(=O)O)[C@H]1S[C@H](NN)N[C@@H]2C[C@@]21N,0.0
CO/N=C(/C(=O)O)[C@H]1S[C@@H](NN)N[C@H]2C[C@]21N,0.0